**Computed isomers of C17H30N2O3 (isolated molecules, 298.15 K, machine-learned potential, ±0.3 kcal/mol)**

isomer,enthalpy above the lowest of these (kcal/mol)
CCN(C)C[C@@H]1CCO[C@@H]1OC(=O)[C@@H]1C[C@H](C)N[C@H]2CC[C@H]21,0.0
CCN(C)C[C@@H]1CCO[C@@H]1OC(=O)[C@H]1C[C@@H](C)N[C@@H]2CC[C@H]12,2.3
CCN(C)C[C@@H]1CCO[C@@H]1OC(=O)[C@H]1C[C@H](C)N[C@@H]2CC[C@@H]12,7.3
CCN(C)C[C@@H]1CCO[C@@H]1OC(=O)[C@@H]1C[C@@H](C)N[C@@H]2CC[C@H]21,9.0